# Conformers (computed, gas phase, atoms numbered as in the SMILES, hydrogens last, from a machine-learned potential, ±0.4 kJ/mol)

## CC(=O)C#CN1[C@H](C=O)N[C@H]2NCCC[C@@]21C

{"conformer": "1", "shape": "N6-C7-C8-O9 110°; N10 on C11 equatorial; C17 on C16 axial; N6 on C16 equatorial", "delta_e_kj_per_mol": 0.0}
{"conformer": "2", "shape": "N6-C7-C8-O9 -128°; N10 on C11 equatorial; C17 on C16 axial; N6 on C16 equatorial; hydrogen bond N10-H···O9 2.24 Å", "delta_e_kj_per_mol": 2.7}
{"conformer": "3", "shape": "N6-C7-C8-O9 -122°; N10 on C11 equatorial; C17 on C16 axial; N6 on C16 equatorial", "delta_e_kj_per_mol": 6.6}
{"conformer": "4", "shape": "N6-C7-C8-O9 -124°; N10 on C11 equatorial; C17 on C16 axial; N6 on C16 equatorial; hydrogen bond N10-H···O9 2.21 Å", "delta_e_kj_per_mol": 14.7}

## CC(=O)C#CN1[C@H](C=O)N[C@@H]2NCCC[C@]21C

{"conformer": "1", "shape": "N6-C7-C8-O9 -112°; N10 on C11 equatorial; C17 on C16 axial; N6 on C16 equatorial; hydrogen bond N10-H···O9 2.20 Å", "delta_e_kj_per_mol": 0.0}
{"conformer": "2", "shape": "N6-C7-C8-O9 132°; N10 on C11 equatorial; C17 on C16 axial; N6 on C16 equatorial", "delta_e_kj_per_mol": 2.4}
{"conformer": "3", "shape": "N6-C7-C8-O9 143°; N10 on C11 equatorial; C17 on C16 axial; N6 on C16 equatorial", "delta_e_kj_per_mol": 5.8}

## CC(=O)C#CN1[C@H](C=O)N[C@@H]2NCCC[C@@]21C

{"conformer": "1", "shape": "N6-C7-C8-O9 -112°; N10 on C11 axial; C17 on C16 axial; N6 on C16 equatorial; hydrogen bond N10-H···O9 2.21 Å", "delta_e_kj_per_mol": 0.0}
{"conformer": "2", "shape": "N6-C7-C8-O9 -122°; N10 on C11 equatorial; C17 on C16 equatorial; N6 on C16 axial", "delta_e_kj_per_mol": 0.9}
{"conformer": "3", "shape": "N6-C7-C8-O9 -123°; N10 on C11 equatorial; C17 on C16 equatorial; N6 on C16 axial", "delta_e_kj_per_mol": 1.1}
{"conformer": "4", "shape": "N6-C7-C8-O9 121°; N10 on C11 equatorial; C17 on C16 equatorial; N6 on C16 axial", "delta_e_kj_per_mol": 8.4}

## CC(=O)C#Cn1cncc1CC(C)C

{"conformer": "1", "shape": "C9-C10-C11-C12 -104°; C10-C11-C12-C13 65°", "delta_e_kj_per_mol": 0.0}
{"conformer": "2", "shape": "C9-C10-C11-C12 83°; C10-C11-C12-C13 60°", "delta_e_kj_per_mol": 2.0}
{"conformer": "3", "shape": "C9-C10-C11-C12 -86°; C10-C11-C12-C13 -61°", "delta_e_kj_per_mol": 2.9}

## CC(=O)/C(=C/[C@H]1CCC[C@H](C(C)(C)C)C1)N[C@H]1ONC[C@H]1C#N

{"conformer": "1", "shape": "C1-C2-C4-C5 7°; C4-C5-C6-C7 135°; C9-C10-C11-C12 57°; C2-C4-N16-C17 -111°; C4-N16-C17-O18 46°; C5 on C6 axial; C11 on C10 equatorial; hydrogen bond N19-H···O3 2.25 Å", "delta_e_kj_per_mol": 0.0}
{"conformer": "2", "shape": "C1-C2-C4-C5 -25°; C4-C5-C6-C7 164°; C9-C10-C11-C12 59°; C2-C4-N16-C17 -80°; C4-N16-C17-O18 67°; C5 on C6 axial; C11 on C10 equatorial; hydrogen bond N19-H···O3 2.12 Å", "delta_e_kj_per_mol": 15.5}
{"conformer": "3", "shape": "C1-C2-C4-C5 5°; C4-C5-C6-C7 136°; C9-C10-C11-C12 -72°; C2-C4-N16-C17 -110°; C4-N16-C17-O18 47°; hydrogen bond N19-H···O3 2.24 Å", "delta_e_kj_per_mol": 15.5}
{"conformer": "4", "shape": "C1-C2-C4-C5 -1°; C4-C5-C6-C7 125°; C9-C10-C11-C12 -66°; C2-C4-N16-C17 -136°; C4-N16-C17-O18 114°; C5 on C6 axial; C11 on C10 equatorial; hydrogen bond N16-H···O3 2.08 Å", "delta_e_kj_per_mol": 17.3}

## CC(=O)/C(=C/[C@H]1CCC[C@H](C(C)(C)C)C1)N[C@H]1ONC[C@@H]1C#N

{"conformer": "1", "shape": "C1-C2-C4-C5 3°; C4-C5-C6-C7 130°; C9-C10-C11-C12 -55°; C2-C4-N16-C17 -106°; C4-N16-C17-O18 49°", "delta_e_kj_per_mol": 0.0}
{"conformer": "2", "shape": "C1-C2-C4-C5 -2°; C4-C5-C6-C7 161°; C9-C10-C11-C12 178°; C2-C4-N16-C17 -39°; C4-N16-C17-O18 -160°; C5 on C6 axial; C11 on C10 equatorial", "delta_e_kj_per_mol": 7.6}
{"conformer": "3", "shape": "C1-C2-C4-C5 -6°; C4-C5-C6-C7 115°; C9-C10-C11-C12 167°; C2-C4-N16-C17 -124°; C4-N16-C17-O18 77°; hydrogen bond N16-H···O3 2.08 Å", "delta_e_kj_per_mol": 8.7}
{"conformer": "4", "shape": "C1-C2-C4-C5 -5°; C4-C5-C6-C7 111°; C9-C10-C11-C12 -54°; C2-C4-N16-C17 112°; C4-N16-C17-O18 -179°; hydrogen bond N16-H···O3 2.14 Å", "delta_e_kj_per_mol": 16.4}
{"conformer": "5", "shape": "C1-C2-C4-C5 -4°; C4-C5-C6-C7 142°; C9-C10-C11-C12 -73°; C2-C4-N16-C17 -69°; C4-N16-C17-O18 -29°", "delta_e_kj_per_mol": 21.7}